Reaction thermochemistry, calculated (gas phase, 298.15 K, machine-learned potential, ±0.8 kcal/mol)

reaction	type	heat of reaction (kcal/mol)
NCC(CN)c1ccc([N+](=O)[O-])cc1 + C ⇌ Cc1ccc([N+](=O)[O-])cc1 + NCCCN	exchange of groups with methane	4.2
NCC(CN)c1ccc([N+](=O)[O-])cc1 + C ⇌ CCN + NCCc1ccc([N+](=O)[O-])cc1	exchange of groups with methane	3.8
NCC(CO)CCc1ccccc1 + C ⇌ CCN + OCCCCc1ccccc1	exchange of groups with methane	5.9
NCC(CO)CCc1ccccc1 ⇌ C=C(CN)CCc1ccccc1 + O	loss of water	8.5
NCC(Cc1ccc(Cl)cc1)C1CO1 + O[N+](=O)[O-] ⇌ NCC(Cc1ccc(Cl)c([N+](=O)[O-])c1)C1CO1 + O	nitration of the aromatic ring with nitric acid	-23.9
NCC(Cc1ccc(Cl)cc1)C1CO1 + ClCl ⇌ NCC(Cc1ccc(Cl)cc1Cl)C1CO1 + Cl	chlorination of the aromatic ring	-29.6
NCC(Cc1ccc(N)cc1)C(F)F + ClCl ⇌ NCC(Cc1ccc(N)cc1)C(F)(F)Cl + Cl	chlorination of a saturated carbon	-29.9
NCC(Cc1ccc(N)cc1)C(F)F + ClCl ⇌ NCC(Cc1ccc(N)c(Cl)c1)C(F)F + Cl	chlorination of the aromatic ring	-30.4
NCC(Cc1ccc(N)cc1)C1CC1 + [H][H] ⇌ CC(C)C(CN)Cc1ccc(N)cc1	opening of the three-membered ring with hydrogen	-35.3
NCC(Cc1ccc(N)cc1)C1CC1 + ClCl ⇌ NCC(Cc1ccc(N)cc1)C1(Cl)CC1 + Cl	chlorination of a saturated carbon	-31.1
NCC(Cc1ccncc1)[N+](=O)[O-] + O[N+](=O)[O-] ⇌ NCC(Cc1ccncc1[N+](=O)[O-])[N+](=O)[O-] + O	nitration of the aromatic ring with nitric acid	-26.7
NCC(Cc1ccncc1)[N+](=O)[O-] + ClCl ⇌ NC(Cl)C(Cc1ccncc1)[N+](=O)[O-] + Cl	chlorination of a saturated carbon	-32.6
NCC(Cc1ccncc1)c1ccccc1 + ClCl ⇌ NCC(Cc1ccnc(Cl)c1)c1ccccc1 + Cl	chlorination of the aromatic ring	-31.2
NCC(Cc1ccncc1)c1ccccc1 + C ⇌ CCN + c1ccc(CCc2ccncc2)cc1	exchange of groups with methane	4.7
NCC(Cl)C[SiH3] + ClCl ⇌ NCC(Cl)C([SiH3])Cl + Cl	chlorination of a saturated carbon	-27.9
NCC(Cl)C[SiH3] + O ⇌ NCC(O)C[SiH3] + Cl	exchange of chlorine for hydroxyl	3.0
NCC(F)COC(F)(F)F + ClCl ⇌ NC(Cl)C(F)COC(F)(F)F + Cl	chlorination of a saturated carbon	-33.0
NCC(F)COC(F)(F)F + C ⇌ CC(F)COC(F)(F)F + CN	exchange of groups with methane	4.8
NCC(N)CCC(=O)O + C ⇌ CCN + NCCCC(=O)O	exchange of groups with methane	6.6
NCC(N)CCC(=O)O ⇌ CCC(N)CN + O=C=O	loss of carbon dioxide	-5.5
NCC(N)CCc1ccccc1 + ClCl ⇌ NCC(N)CCc1ccc(Cl)cc1 + Cl	chlorination of the aromatic ring	-29.8
NCC(N)CCc1ccccc1 + C ⇌ CCC(N)CN + Cc1ccccc1	exchange of groups with methane	4.0
NCC(N)CN + ClCl ⇌ NCC(N)(Cl)CN + Cl	chlorination of a saturated carbon	-37.4
NCC(N)CN + C ⇌ CC(N)CN + CN	exchange of groups with methane	4.5